Molecules relaxed and distorted: calculated positions (Å); atoms in the order of the SMILES, hydrogens last

OB(O)[C@@H]1N[C@@H]1c1ccc(C(F)(F)F)cc1:

0.465 eV higher:
atom x y z
O1 2.395 0.679 -1.449
B2 1.562 1.917 -1.412
O3 1.131 2.336 -2.558
C4 1.332 2.502 -0.045
N5 1.950 1.816 1.124
C6 0.500 1.800 0.983
C7 -0.148 0.487 0.707
C8 0.439 -0.706 1.125
C9 -0.181 -1.919 0.868
C10 -1.395 -1.944 0.188
C11 -2.030 -3.272 -0.097
F12 -2.165 -4.006 1.017
F13 -1.290 -4.002 -0.945
F14 -3.244 -3.150 -0.640
C15 -1.990 -0.763 -0.234
C16 -1.363 0.449 0.028
H17 2.687 0.470 -0.553
H18 1.379 1.825 -3.332
H19 1.275 3.583 -0.004
H20 2.229 2.489 1.825
H21 -0.063 2.452 1.642
H22 1.385 -0.672 1.647
H23 0.274 -2.845 1.192
H24 -2.929 -0.788 -0.764
H25 -1.817 1.373 -0.307

Relaxed:
atom x y z
O1 2.395 0.679 -1.449
B2 1.637 1.804 -1.415
O3 1.131 2.336 -2.558
C4 1.332 2.502 -0.045
N5 1.950 1.816 1.124
C6 0.500 1.800 0.983
C7 -0.148 0.487 0.707
C8 0.439 -0.706 1.125
C9 -0.181 -1.919 0.868
C10 -1.395 -1.944 0.188
C11 -2.030 -3.272 -0.097
F12 -2.165 -4.006 1.017
F13 -1.290 -4.002 -0.945
F14 -3.244 -3.150 -0.640
C15 -1.990 -0.763 -0.234
C16 -1.363 0.449 0.028
H17 2.687 0.470 -0.553
H18 1.379 1.825 -3.332
H19 1.275 3.583 -0.004
H20 2.229 2.489 1.825
H21 -0.063 2.452 1.642
H22 1.385 -0.672 1.647
H23 0.274 -2.845 1.192
H24 -2.929 -0.788 -0.764
H25 -1.817 1.373 -0.307

CO/C=C/C=C\C=C/c1ccccc1:

3.302 eV higher:
atom x y z
C1 4.560 -0.801 2.877
O2 5.014 -0.380 1.655
C3 4.110 -0.086 0.696
C4 2.854 -0.250 0.701
C5 2.051 0.126 -0.412
C6 0.561 -0.046 -0.465
C7 -0.113 -0.602 0.539
C8 -1.570 -0.543 0.491
C9 -2.446 0.020 -0.438
C10 -3.707 -0.633 -0.732
C11 -4.594 -0.020 -1.777
C12 -4.216 1.181 -2.314
C13 -3.154 1.850 -2.045
C14 -2.181 1.244 -1.086
H15 5.424 -0.968 3.483
H16 3.894 -0.075 3.268
H17 3.984 -1.783 2.677
H18 4.602 0.263 -0.214
H19 2.364 -0.595 1.624
H20 2.459 0.519 -1.250
H21 0.187 0.248 -1.463
H22 0.295 -1.036 1.342
H23 -2.075 -1.191 1.362
H24 -3.813 -1.571 -0.325
H25 -5.509 -0.723 -1.830
H26 -4.918 1.492 -3.027
H27 -2.797 2.795 -2.421
H28 -1.321 1.751 -0.841

Relaxed:
atom x y z
C1 4.540 -0.828 2.844
O2 5.061 -0.344 1.620
C3 4.157 -0.088 0.654
C4 2.822 -0.236 0.716
C5 1.999 0.089 -0.429
C6 0.655 -0.028 -0.515
C7 -0.200 -0.569 0.523
C8 -1.549 -0.588 0.527
C9 -2.459 0.016 -0.455
C10 -3.652 -0.646 -0.769
C11 -4.542 -0.116 -1.691
C12 -4.266 1.100 -2.308
C13 -3.099 1.783 -1.984
C14 -2.204 1.249 -1.065
H15 5.391 -0.981 3.497
H16 3.858 -0.101 3.289
H17 4.014 -1.772 2.695
H18 4.645 0.275 -0.241
H19 2.351 -0.592 1.618
H20 2.525 0.469 -1.299
H21 0.182 0.270 -1.441
H22 0.291 -1.057 1.355
H23 -2.033 -1.130 1.333
H24 -3.871 -1.591 -0.288
H25 -5.452 -0.649 -1.928
H26 -4.960 1.518 -3.024
H27 -2.888 2.740 -2.441
H28 -1.317 1.804 -0.794

[O-]/[O+]=C/[SiH3]:

Relaxed:
atom x y z
O1 -2.650 -0.037 -0.940
O2 -1.577 -0.291 -0.186
C3 -0.458 0.246 -0.515
Si4 1.022 -0.132 0.567
H5 -0.502 0.869 -1.405
H6 0.575 -1.045 1.627
H7 1.526 1.135 1.123
H8 2.064 -0.746 -0.273

0.101 eV higher:
atom x y z
O1 -2.647 -0.029 -0.949
O2 -1.607 -0.290 -0.161
C3 -0.489 0.236 -0.530
Si4 1.018 -0.123 0.615
H5 -0.531 0.860 -1.361
H6 0.579 -1.055 1.643
H7 1.532 1.140 1.138
H8 2.020 -0.739 -0.279

CCCC(=O)C[C@@H](O)SC:

0.985 eV higher:
atom x y z
C1 3.077 -2.384 0.004
C2 1.692 -2.028 0.522
C3 0.893 -1.244 -0.501
C4 -0.479 -0.839 -0.035
O5 -0.887 -1.099 1.082
C6 -1.354 -0.076 -1.013
C7 -1.874 1.221 -0.393
O8 -2.668 0.995 0.734
S9 -0.423 2.280 -0.053
C10 -1.287 3.688 0.661
H11 3.015 -2.985 -0.903
H12 3.823 -1.218 -0.301
H13 3.637 -2.955 0.743
H14 1.768 -1.441 1.437
H15 1.142 -2.931 0.788
H16 0.773 -1.807 -1.432
H17 1.411 -0.321 -0.788
H18 -0.812 0.141 -1.933
H19 -2.213 -0.705 -1.252
H20 -2.500 1.750 -1.111
H21 -2.229 0.302 1.250
H22 -0.529 4.378 1.022
H23 -1.905 3.356 1.489
H24 -1.897 4.186 -0.088

Relaxed:
atom x y z
C1 3.077 -2.384 0.004
C2 1.692 -2.028 0.522
C3 0.893 -1.244 -0.501
C4 -0.479 -0.839 -0.035
O5 -0.887 -1.099 1.082
C6 -1.354 -0.076 -1.013
C7 -1.874 1.221 -0.393
O8 -2.668 0.995 0.734
S9 -0.423 2.280 -0.053
C10 -1.287 3.688 0.661
H11 3.015 -2.985 -0.903
H12 3.650 -1.487 -0.231
H13 3.637 -2.955 0.743
H14 1.768 -1.441 1.437
H15 1.142 -2.931 0.788
H16 0.773 -1.807 -1.432
H17 1.411 -0.321 -0.788
H18 -0.812 0.141 -1.933
H19 -2.213 -0.705 -1.252
H20 -2.500 1.750 -1.111
H21 -2.229 0.302 1.250
H22 -0.529 4.378 1.022
H23 -1.905 3.356 1.489
H24 -1.897 4.186 -0.088

FCNC(=S)NBr:

1.230 eV higher:
atom x y z
F1 1.004 2.237 0.586
C2 1.185 0.905 0.786
N3 0.095 0.093 0.462
C4 -0.079 -0.555 -0.690
S5 0.746 -0.527 -2.180
N6 -1.465 -1.273 -0.736
Br7 -2.780 -0.816 0.333
H8 2.094 0.642 0.099
H9 1.567 0.844 1.780
H10 -0.621 0.070 1.198
H11 -1.670 -1.452 -1.622

Relaxed:
atom x y z
F1 0.938 2.197 0.466
C2 1.235 0.872 0.726
N3 0.100 0.049 0.512
C4 -0.185 -0.519 -0.680
S5 0.779 -0.517 -2.019
N6 -1.347 -1.259 -0.728
Br7 -2.814 -0.816 0.360
H8 2.028 0.565 0.052
H9 1.535 0.809 1.769
H10 -0.616 0.035 1.220
H11 -1.654 -1.418 -1.678

NC(=O)/C=C/[C@@H](O)c1ccco1:

1.913 eV higher:
atom x y z
N1 -2.668 2.963 1.531
C2 -2.414 1.764 0.730
O3 -3.357 1.046 0.683
C4 -1.024 1.564 0.160
C5 -0.824 0.523 -0.539
C6 0.541 0.150 -1.161
O7 1.441 1.324 -0.733
C8 1.019 -1.058 -0.599
C9 0.606 -1.864 0.411
C10 1.695 -2.955 0.309
C11 2.511 -2.596 -0.624
O12 2.262 -1.480 -1.205
H13 -1.927 3.540 1.652
H14 -3.554 3.008 1.928
H15 -0.270 2.299 0.430
H16 -1.544 -0.208 -0.705
H17 0.438 0.231 -2.238
H18 2.270 1.073 -1.073
H19 -0.301 -1.917 0.935
H20 1.735 -3.895 0.981
H21 3.482 -3.113 -0.903

Relaxed:
atom x y z
N1 -2.638 2.898 1.485
C2 -2.466 1.761 0.758
O3 -3.370 0.968 0.568
C4 -1.089 1.578 0.225
C5 -0.807 0.512 -0.519
C6 0.540 0.228 -1.095
O7 1.425 1.294 -0.779
C8 1.059 -1.077 -0.594
C9 0.651 -1.971 0.339
C10 1.632 -3.016 0.349
C11 2.560 -2.670 -0.574
O12 2.228 -1.490 -1.167
H13 -1.884 3.536 1.649
H14 -3.537 3.076 1.889
H15 -0.326 2.312 0.448
H16 -1.593 -0.203 -0.728
H17 0.437 0.155 -2.185
H18 2.305 1.030 -1.058
H19 -0.234 -1.893 0.945
H20 1.642 -3.900 0.961
H21 3.468 -3.129 -0.916

C#CC/C=C\C(=O)CC=C:

Relaxed:
atom x y z
C1 -0.126 -3.389 3.597
C2 0.212 -2.525 2.828
C3 0.599 -1.477 1.885
C4 -0.445 -1.262 0.821
C5 -0.511 -0.219 -0.018
C6 0.438 0.914 -0.018
O7 1.473 0.907 0.623
C8 0.069 2.094 -0.900
C9 0.351 1.764 -2.337
C10 -0.581 1.684 -3.285
H11 -0.414 -4.147 4.280
H12 0.796 -0.545 2.413
H13 1.548 -1.738 1.413
H14 -1.205 -2.028 0.742
H15 -1.318 -0.178 -0.738
H16 0.668 2.942 -0.574
H17 -0.991 2.329 -0.780
H18 1.388 1.567 -2.584
H19 -0.325 1.434 -4.304
H20 -1.623 1.875 -3.065

2.978 eV higher:
atom x y z
C1 -0.193 -3.464 3.624
C2 0.226 -2.529 2.849
C3 0.518 -1.488 1.906
C4 -0.308 -1.259 0.881
C5 -0.474 -0.240 -0.025
C6 0.428 0.958 0.019
O7 1.410 0.875 0.658
C8 -0.032 2.132 -0.935
C9 0.358 1.658 -2.286
C10 -0.621 1.563 -3.329
H11 -0.295 -4.200 4.297
H12 0.691 -0.568 2.442
H13 1.626 -1.821 1.387
H14 -1.249 -2.103 0.655
H15 -1.371 -0.236 -0.808
H16 0.693 2.935 -0.601
H17 -1.031 2.319 -0.835
H18 1.490 1.493 -2.606
H19 -0.257 1.424 -4.335
H20 -1.605 1.810 -3.049

C#C/C(=C/N(C)C)C1CC1:

Relaxed:
atom x y z
C1 3.433 1.101 -0.871
C2 2.331 0.702 -0.572
C3 1.042 0.178 -0.246
C4 0.201 0.972 0.458
N5 -1.068 0.677 0.929
C6 -1.277 -0.596 1.600
C7 -1.706 1.769 1.641
C8 0.723 -1.182 -0.770
C9 -0.565 -1.392 -1.518
C10 0.738 -1.370 -2.263
H11 4.399 1.460 -1.125
H12 0.529 1.987 0.653
H13 -2.346 -0.779 1.687
H14 -0.841 -0.585 2.607
H15 -0.833 -1.405 1.035
H16 -1.283 1.914 2.643
H17 -1.601 2.692 1.077
H18 -2.768 1.554 1.747
H19 1.095 -2.020 -0.193
H20 -1.214 -0.534 -1.610
H21 -1.070 -2.340 -1.403
H22 0.963 -0.499 -2.859
H23 1.120 -2.303 -2.649

0.334 eV higher:
atom x y z
C1 3.433 1.101 -0.871
C2 2.331 0.702 -0.572
C3 1.042 0.178 -0.246
C4 0.201 0.972 0.458
N5 -1.068 0.677 0.929
C6 -1.277 -0.596 1.600
C7 -1.706 1.769 1.641
C8 0.723 -1.182 -0.770
C9 -0.565 -1.392 -1.518
C10 0.699 -1.277 -2.224
H11 4.399 1.460 -1.125
H12 0.529 1.987 0.653
H13 -2.346 -0.779 1.687
H14 -0.841 -0.585 2.607
H15 -0.833 -1.405 1.035
H16 -1.283 1.914 2.643
H17 -1.601 2.692 1.077
H18 -2.768 1.554 1.747
H19 1.095 -2.020 -0.193
H20 -1.214 -0.534 -1.610
H21 -1.070 -2.340 -1.403
H22 0.963 -0.499 -2.859
H23 1.120 -2.303 -2.649